Calculated electron affinities of radicals (isolated molecules, 298.15 K, ±0.02 eV):

radical: anion; electron affinity (eV)
- [NH]c1nc(Cl)ns1: [NH-]c1nc(Cl)ns1; 3.078
- C=CN(COC)C([O])=O: C=CN(COC)C(=O)[O-]; 3.877